## Conformers, computed (isolated molecules, atoms numbered as in the SMILES, hydrogens last, from a machine-learned potential, ±0.1 kcal/mol)

### C#CC(=O)C(=O)CC

conformer: shape | ΔE (kcal/mol)
1: C2-C3-C5-O6 0°; C3-C5-C7-C8 179° | 0.00
2: C2-C3-C5-O6 4°; C3-C5-C7-C8 77° | 0.93

### NCSC(=O)Cc1ccc(C(F)(F)F)cc1

1: H17-N1-C2-S3 57°; N1-C2-S3-C4 67°; C2-S3-C4-O5 3°; S3-C4-C6-C7 97°; C4-C6-C7-C8 -106° | 0.00
2: H17-N1-C2-S3 -64°; N1-C2-S3-C4 68°; C2-S3-C4-O5 3°; S3-C4-C6-C7 95°; C4-C6-C7-C8 74° | 0.03
3: H17-N1-C2-S3 -63°; N1-C2-S3-C4 70°; C2-S3-C4-O5 -2°; S3-C4-C6-C7 -94°; C4-C6-C7-C8 105° | 0.18
4: H17-N1-C2-S3 -58°; N1-C2-S3-C4 -70°; C2-S3-C4-O5 2°; S3-C4-C6-C7 93°; C4-C6-C7-C8 -104° | 0.19
5: H17-N1-C2-S3 -164°; N1-C2-S3-C4 -73°; C2-S3-C4-O5 -1°; S3-C4-C6-C7 -104°; C4-C6-C7-C8 100° | 2.87

### O=C(CO)Cc1ccc(F)cc1

1: O1-C2-C3-O4 -4°; C2-C3-O4-H15 4°; O1-C2-C5-C6 93°; C2-C5-C6-C7 -63°; hydrogen bond O4-H···O1 2.04 Å | 0.00
2: O1-C2-C3-O4 4°; C2-C3-O4-H15 -4°; O1-C2-C5-C6 39°; C2-C5-C6-C7 109°; hydrogen bond O4-H···O1 2.04 Å | 0.73
3: O1-C2-C3-O4 -5°; C2-C3-O4-H15 6°; O1-C2-C5-C6 -29°; C2-C5-C6-C7 69°; hydrogen bond O4-H···O1 2.04 Å | 0.74
4: O1-C2-C3-O4 0°; C2-C3-O4-H15 0°; O1-C2-C5-C6 -1°; C2-C5-C6-C7 86°; hydrogen bond O4-H···O1 2.02 Å | 0.98

### C=C(C)/N=C/C=C/Oc1ccccc1

1: C1-C2-N4-C5 53°; N4-C5-C6-C7 -179°; C6-C7-O8-C9 161°; C7-O8-C9-C10 150° | 0.00
2: C1-C2-N4-C5 -54°; N4-C5-C6-C7 179°; C6-C7-O8-C9 162°; C7-O8-C9-C10 -35° | 0.00
3: C1-C2-N4-C5 -54°; N4-C5-C6-C7 179°; C6-C7-O8-C9 -1°; C7-O8-C9-C10 96° | 0.10
4: C1-C2-N4-C5 53°; N4-C5-C6-C7 7°; C6-C7-O8-C9 163°; C7-O8-C9-C10 -31° | 1.88
5: C1-C2-N4-C5 53°; N4-C5-C6-C7 7°; C6-C7-O8-C9 1°; C7-O8-C9-C10 90° | 2.22

### C=C(C)/N=C\C=C/Oc1ccccc1

1: C1-C2-N4-C5 70°; N4-C5-C6-C7 -178°; C6-C7-O8-C9 -158°; C7-O8-C9-C10 34° | 0.00
2: C1-C2-N4-C5 71°; N4-C5-C6-C7 180°; C6-C7-O8-C9 159°; C7-O8-C9-C10 -33° | 0.05

### CCc1ccc(N)o1

1: C1-C2-C3-C4 -1°; C5-C6-N7-H16 -21° | 0.00
2: C1-C2-C3-C4 115°; C5-C6-N7-H16 -20° | 0.05